**Enthalpies of homolysis, computed (gas phase, 298.15 K, ±0.6 kcal/mol)**

**CC(CCc1ccccc1)C(=O)NCC(F)(F)F**

bond: radicals formed | enthalpy of homolysis (kcal/mol)
C-C: [CH2]C(C)C(=O)NCC(F)(F)F + benzyl radical ([CH2]c1ccccc1) | 80.1
C-C: methyl radical ([CH3]) + O=C([CH]CCc1ccccc1)NCC(F)(F)F | 84.8
C-C: C[CH]C(=O)NCC(F)(F)F + [CH2]Cc1ccccc1 | 84.9
C-H: CC(C[CH]c1ccccc1)C(=O)NCC(F)(F)F + hydrogen atom ([H]) | 89.7
C-C: C[CH]CCc1ccccc1 + O=[C]NCC(F)(F)F | 89.8
C-H: C[C](CCc1ccccc1)C(=O)NCC(F)(F)F + hydrogen atom ([H]) | 90.7
C-C: [CH2]NC(=O)C(C)CCc1ccccc1 + F[C](F)F | 93.7
C-H: CC(CCc1ccccc1)C(=O)N[CH]C(F)(F)F + hydrogen atom ([H]) | 96.3
C-N: CC(CCc1ccccc1)C([NH])=O + [CH2]C(F)(F)F | 97.8
C-H: CC([CH]Cc1ccccc1)C(=O)NCC(F)(F)F + hydrogen atom ([H]) | 98.0
C-N: CC([C]=O)CCc1ccccc1 + [NH]CC(F)(F)F | 98.7
C-H: [CH2]C(CCc1ccccc1)C(=O)NCC(F)(F)F + hydrogen atom ([H]) | 103.2
C-C: [CH2]CC(C)C(=O)NCC(F)(F)F + phenyl radical ([c]1ccccc1) | 104.2
N-H: CC(CCc1ccccc1)C(=O)[N]CC(F)(F)F + hydrogen atom ([H]) | 108.1
C-H: CC(CCc1c[c]ccc1)C(=O)NCC(F)(F)F + hydrogen atom ([H]) | 111.9
C-H: CC(CCc1cc[c]cc1)C(=O)NCC(F)(F)F + hydrogen atom ([H]) | 112.9
C-H: CC(CCc1[c]cccc1)C(=O)NCC(F)(F)F + hydrogen atom ([H]) | 113.1
C-F: CC(CCc1ccccc1)C(=O)NC[C](F)F + fluorine atom ([F]) | 128.4

**CCC(C(=O)NCBr)C(F)(F)F**

C-Br: [CH2]NC(=O)C(CC)C(F)(F)F + bromine atom ([Br]) | 64.7
C-C: CC[CH]C(F)(F)F + O=[C]NCBr | 87.5
C-C: ethyl radical ([CH2]C) + O=C([CH]C(F)(F)F)NCBr | 89.3
C-C: methyl radical ([CH3]) + [CH2]C(C(=O)NCBr)C(F)(F)F | 91.5
C-C: CC[CH]C(=O)NCBr + F[C](F)F | 91.6
C-H: CC[C](C(=O)NCBr)C(F)(F)F + hydrogen atom ([H]) | 96.1
C-H: CCC(C(=O)N[CH]Br)C(F)(F)F + hydrogen atom ([H]) | 96.6
C-N: CCC(C([NH])=O)C(F)(F)F + [CH2]Br | 97.1
C-N: CCC([C]=O)C(F)(F)F + [NH]CBr | 97.9
C-H: C[CH]C(C(=O)NCBr)C(F)(F)F + hydrogen atom ([H]) | 99.3
C-H: [CH2]CC(C(=O)NCBr)C(F)(F)F + hydrogen atom ([H]) | 102.3
N-H: CCC(C(=O)[N]CBr)C(F)(F)F + hydrogen atom ([H]) | 110.5
C-F: CCC([C](F)F)C(=O)NCBr + fluorine atom ([F]) | 127.1

**CCC(C(=O)NCC(C)C)C(C)C**

C-C: CC[CH]C(=O)NCC(C)C + isopropyl radical (C[CH]C) | 81.2
C-C: [CH2]NC(=O)C(CC)C(C)C + isopropyl radical (C[CH]C) | 81.7
C-C: ethyl radical ([CH2]C) + CC(C)[CH]C(=O)NCC(C)C | 82.3
C-C: CC[CH]C(C)C + CC(C)CN[C]=O | 86.9
C-C: C[CH]C(CC)C(=O)NCC(C)C + methyl radical ([CH3]) | 87.6
C-C: C[CH]CNC(=O)C(CC)C(C)C + methyl radical ([CH3]) | 88.8
C-C: methyl radical ([CH3]) + [CH2]C(C(=O)NCC(C)C)C(C)C | 89.5
C-H: CC[C](C(=O)NCC(C)C)C(C)C + hydrogen atom ([H]) | 92.9
C-H: CCC(C(=O)N[CH]C(C)C)C(C)C + hydrogen atom ([H]) | 94.0
C-H: CCC([C](C)C)C(=O)NCC(C)C + hydrogen atom ([H]) | 96.2
C-N: CCC([C]=O)C(C)C + CC(C)C[NH] | 96.9
C-H: CCC(C(=O)NC[C](C)C)C(C)C + hydrogen atom ([H]) | 96.9
C-N: CCC(C([NH])=O)C(C)C + [CH2]C(C)C | 97.2
C-H: C[CH]C(C(=O)NCC(C)C)C(C)C + hydrogen atom ([H]) | 97.8
C-H: [CH2]C(C)C(CC)C(=O)NCC(C)C + hydrogen atom ([H]) | 101.2
C-H: [CH2]CC(C(=O)NCC(C)C)C(C)C + hydrogen atom ([H]) | 101.5
C-H: [CH2]C(C)CNC(=O)C(CC)C(C)C + hydrogen atom ([H]) | 102.1
N-H: CCC(C(=O)[N]CC(C)C)C(C)C + hydrogen atom ([H]) | 107.4

**CCC(C(=O)NCC(F)(F)F)C(=O)OC**

C-C: ethyl radical ([CH2]C) + COC(=O)[CH]C(=O)NCC(F)(F)F | 81.5
C-C: CC[CH]C(=O)OC + O=[C]NCC(F)(F)F | 83.2
C-C: CC[CH]C(=O)NCC(F)(F)F + CO[C]=O | 87.9
C-H: CC[C](C(=O)NCC(F)(F)F)C(=O)OC + hydrogen atom ([H]) | 88.7
C-O: CCC(C([O])=O)C(=O)NCC(F)(F)F + methyl radical ([CH3]) | 90.5
C-C: methyl radical ([CH3]) + [CH2]C(C(=O)NCC(F)(F)F)C(=O)OC | 91.1
C-C: [CH2]NC(=O)C(CC)C(=O)OC + F[C](F)F | 92.5
C-H: CCC(C(=O)N[CH]C(F)(F)F)C(=O)OC + hydrogen atom ([H]) | 94.7
C-N: CCC(C([NH])=O)C(=O)OC + [CH2]C(F)(F)F | 99.5
C-H: C[CH]C(C(=O)NCC(F)(F)F)C(=O)OC + hydrogen atom ([H]) | 100.0
C-N: CCC([C]=O)C(=O)OC + [NH]CC(F)(F)F | 100.1
C-H: [CH2]OC(=O)C(CC)C(=O)NCC(F)(F)F + hydrogen atom ([H]) | 100.1
C-O: CCC([C]=O)C(=O)NCC(F)(F)F + methoxy radical (C[O]) | 101.7
C-H: [CH2]CC(C(=O)NCC(F)(F)F)C(=O)OC + hydrogen atom ([H]) | 102.0
N-H: CCC(C(=O)[N]CC(F)(F)F)C(=O)OC + hydrogen atom ([H]) | 110.2
C-F: CCC(C(=O)NC[C](F)F)C(=O)OC + fluorine atom ([F]) | 128.1

**CCC(C(=O)NCCO)C1CC1**

C-C: ethyl radical ([CH2]C) + O=C([CH]C1CC1)NCCO | 81.6
C-C: [CH2]NC(=O)C(CC)C1CC1 + [CH2]O | 82.4
C-C: CC[CH]C1CC1 + O=[C]NCCO | 86.1
C-C: methyl radical ([CH3]) + [CH2]C(C(=O)NCCO)C1CC1 | 90.5
C-H: CC[C](C(=O)NCCO)C1CC1 + hydrogen atom ([H]) | 90.7
C-C: CC[CH]C(=O)NCCO + [CH]1CC1 | 92.3
C-H: CCC(C(=O)NC[CH]O)C1CC1 + hydrogen atom ([H]) | 92.6
C-H: CCC(C(=O)N[CH]CO)C1CC1 + hydrogen atom ([H]) | 93.7
C-O: [CH2]CNC(=O)C(CC)C1CC1 + hydroxyl radical ([OH]) | 96.4
C-N: CCC([C]=O)C1CC1 + [NH]CCO | 96.9
C-H: C[CH]C(C(=O)NCCO)C1CC1 + hydrogen atom ([H]) | 98.6
C-N: CCC(C([NH])=O)C1CC1 + [CH2]CO | 98.7
C-H: [CH2]CC(C(=O)NCCO)C1CC1 + hydrogen atom ([H]) | 101.7
C-H: CCC([C]1CC1)C(=O)NCCO + hydrogen atom ([H]) | 105.5
O-H: CCC(C(=O)NCC[O])C1CC1 + hydrogen atom ([H]) | 105.7
N-H: CCC(C(=O)[N]CCO)C1CC1 + hydrogen atom ([H]) | 107.1
C-H: CCC(C(=O)NCCO)C1[CH]C1 + hydrogen atom ([H]) | 108.1

**CCC(C(=O)NCc1ccccc1)N(C)C**

C-N: CC[CH]C(=O)NCc1ccccc1 + C[N]C | 73.9
C-C: ethyl radical ([CH2]C) + CN(C)[CH]C(=O)NCc1ccccc1 | 74.2
C-N: CCC([N]C)C(=O)NCc1ccccc1 + methyl radical ([CH3]) | 76.6
C-C: CC[CH]N(C)C + O=[C]NCc1ccccc1 | 80.9
C-H: CCC(C(=O)N[CH]c1ccccc1)N(C)C + hydrogen atom ([H]) | 81.0
C-N: CCC(C([NH])=O)N(C)C + benzyl radical ([CH2]c1ccccc1) | 85.7
C-H: CC[C](C(=O)NCc1ccccc1)N(C)C + hydrogen atom ([H]) | 87.6
C-C: methyl radical ([CH3]) + [CH2]C(C(=O)NCc1ccccc1)N(C)C | 87.9
C-H: [CH2]N(C)C(CC)C(=O)NCc1ccccc1 + hydrogen atom ([H]) | 92.1
C-C: [CH2]NC(=O)C(CC)N(C)C + phenyl radical ([c]1ccccc1) | 96.2
C-H: C[CH]C(C(=O)NCc1ccccc1)N(C)C + hydrogen atom ([H]) | 96.7
C-N: CCC([C]=O)N(C)C + [NH]Cc1ccccc1 | 97.1
C-H: [CH2]CC(C(=O)NCc1ccccc1)N(C)C + hydrogen atom ([H]) | 100.3
N-H: CCC(C(=O)[N]Cc1ccccc1)N(C)C + hydrogen atom ([H]) | 108.7
C-H: CCC(C(=O)NCc1c[c]ccc1)N(C)C + hydrogen atom ([H]) | 111.2
C-H: CCC(C(=O)NCc1cc[c]cc1)N(C)C + hydrogen atom ([H]) | 111.6
C-H: CCC(C(=O)NCc1[c]cccc1)N(C)C + hydrogen atom ([H]) | 112.3